**Calculated bond lengths and angles (gas phase, atoms numbered as in the SMILES, hydrogens last)**

**CC(C)(C)[C@H]1C[C@@]1(F)OCS(C)(=O)=O**

{"bond": "C1-C2", "length_angstrom": 1.529}
{"bond": "C2-C3", "length_angstrom": 1.529}
{"bond": "C2-C4", "length_angstrom": 1.525}
{"bond": "C2-C5", "length_angstrom": 1.522}
{"bond": "C5-C6", "length_angstrom": 1.540}
{"bond": "C6-C7", "length_angstrom": 1.483}
{"bond": "C7-F8", "length_angstrom": 1.371}
{"bond": "C7-O9", "length_angstrom": 1.374}
{"bond": "O9-C10", "length_angstrom": 1.409}
{"bond": "C10-S11", "length_angstrom": 1.791}
{"bond": "S11-C12", "length_angstrom": 1.764}
{"bond": "S11=O13", "length_angstrom": 1.433}
{"bond": "S11=O14", "length_angstrom": 1.433}
{"bond": "C7-C5", "length_angstrom": 1.474}
{"bond": "C1-H15", "length_angstrom": 1.091}
{"bond": "C1-H16", "length_angstrom": 1.091}
{"bond": "C1-H17", "length_angstrom": 1.090}
{"bond": "C3-H18", "length_angstrom": 1.091}
{"bond": "C3-H19", "length_angstrom": 1.090}
{"bond": "C3-H20", "length_angstrom": 1.091}
{"bond": "C4-H21", "length_angstrom": 1.087}
{"bond": "C4-H22", "length_angstrom": 1.091}
{"bond": "C4-H23", "length_angstrom": 1.090}
{"bond": "C5-H24", "length_angstrom": 1.084}
{"bond": "C6-H25", "length_angstrom": 1.079}
{"bond": "C6-H26", "length_angstrom": 1.080}
{"bond": "C10-H27", "length_angstrom": 1.090}
{"bond": "C10-H28", "length_angstrom": 1.089}
{"bond": "C12-H29", "length_angstrom": 1.087}
{"bond": "C12-H30", "length_angstrom": 1.086}
{"bond": "C12-H31", "length_angstrom": 1.087}

{"angle": "C1-C2-C3", "value_degrees": 109.5}
{"angle": "C1-C2-C4", "value_degrees": 109.8}
{"angle": "C1-C2-C5", "value_degrees": 108.1}
{"angle": "C3-C2-C4", "value_degrees": 108.4}
{"angle": "C3-C2-C5", "value_degrees": 107.3}
{"angle": "C4-C2-C5", "value_degrees": 113.7}
{"angle": "C2-C5-C6", "value_degrees": 124.8}
{"angle": "C2-C5-C7", "value_degrees": 126.8}
{"angle": "C6-C5-C7", "value_degrees": 58.9}
{"angle": "C5-C6-C7", "value_degrees": 58.3}
{"angle": "C6-C7-F8", "value_degrees": 116.5}
{"angle": "C6-C7-O9", "value_degrees": 122.3}
{"angle": "C6-C7-C5", "value_degrees": 62.7}
{"angle": "F8-C7-O9", "value_degrees": 110.0}

**COCS(=O)(=O)c1nnnc2nc(C)nnc12**

{"bond": "C1-O2", "length_angstrom": 1.426}
{"bond": "O2-C3", "length_angstrom": 1.380}
{"bond": "C3-S4", "length_angstrom": 1.803}
{"bond": "S4=O5", "length_angstrom": 1.429}
{"bond": "S4=O6", "length_angstrom": 1.430}
{"bond": "S4-C7", "length_angstrom": 1.805}
{"bond": "C7:N8", "length_angstrom": 1.301}
{"bond": "N8:N9", "length_angstrom": 1.384}
{"bond": "N9:N10", "length_angstrom": 1.279}
{"bond": "N10:C11", "length_angstrom": 1.374}
{"bond": "C11:N12", "length_angstrom": 1.347}
{"bond": "N12:C13", "length_angstrom": 1.313}
{"bond": "C13-C14", "length_angstrom": 1.488}
{"bond": "C13:N15", "length_angstrom": 1.387}
{"bond": "N15:N16", "length_angstrom": 1.289}
{"bond": "N16:C17", "length_angstrom": 1.364}
{"bond": "C17:C7", "length_angstrom": 1.414}
{"bond": "C17:C11", "length_angstrom": 1.383}
{"bond": "C1-H18", "length_angstrom": 1.088}
{"bond": "C1-H19", "length_angstrom": 1.085}
{"bond": "C1-H20", "length_angstrom": 1.092}
{"bond": "C3-H21", "length_angstrom": 1.087}
{"bond": "C3-H22", "length_angstrom": 1.096}
{"bond": "C14-H23", "length_angstrom": 1.089}
{"bond": "C14-H24", "length_angstrom": 1.088}
{"bond": "C14-H25", "length_angstrom": 1.084}

{"angle": "C1-O2-C3", "value_degrees": 114.0}
{"angle": "O2-C3-S4", "value_degrees": 113.0}
{"angle": "C3-S4-O5", "value_degrees": 109.5}
{"angle": "C3-S4-O6", "value_degrees": 107.9}
{"angle": "C3-S4-C7", "value_degrees": 102.6}
{"angle": "O5-S4-O6", "value_degrees": 121.7}
{"angle": "O5-S4-C7", "value_degrees": 107.0}
{"angle": "O6-S4-C7", "value_degrees": 106.5}
{"angle": "S4-C7-N8", "value_degrees": 117.0}
{"angle": "S4-C7-C17", "value_degrees": 121.1}
{"angle": "N8-C7-C17", "value_degrees": 121.8}
{"angle": "C7-N8-N9", "value_degrees": 119.7}
{"angle": "N8-N9-N10", "value_degrees": 122.1}
{"angle": "N9-N10-C11", "value_degrees": 119.7}

**NN1CC[C@H](C(F)(F)F)C1**

{"bond": "N1-N2", "length_angstrom": 1.418}
{"bond": "N2-C3", "length_angstrom": 1.459}
{"bond": "C3-C4", "length_angstrom": 1.523}
{"bond": "C4-C5", "length_angstrom": 1.549}
{"bond": "C5-C6", "length_angstrom": 1.502}
{"bond": "C6-F7", "length_angstrom": 1.342}
{"bond": "C6-F8", "length_angstrom": 1.340}
{"bond": "C6-F9", "length_angstrom": 1.340}
{"bond": "C5-C10", "length_angstrom": 1.532}
{"bond": "C10-N2", "length_angstrom": 1.458}
{"bond": "N1-H11", "length_angstrom": 1.021}
{"bond": "N1-H12", "length_angstrom": 1.011}
{"bond": "C3-H13", "length_angstrom": 1.102}
{"bond": "C3-H14", "length_angstrom": 1.088}
{"bond": "C4-H15", "length_angstrom": 1.086}
{"bond": "C4-H16", "length_angstrom": 1.087}
{"bond": "C5-H17", "length_angstrom": 1.088}
{"bond": "C10-H18", "length_angstrom": 1.100}
{"bond": "C10-H19", "length_angstrom": 1.086}

{"angle": "N1-N2-C3", "value_degrees": 115.0}
{"angle": "N1-N2-C10", "value_degrees": 109.8}
{"angle": "C3-N2-C10", "value_degrees": 104.2}
{"angle": "N2-C3-C4", "value_degrees": 102.5}
{"angle": "C3-C4-C5", "value_degrees": 103.6}
{"angle": "C4-C5-C6", "value_degrees": 112.3}
{"angle": "C4-C5-C10", "value_degrees": 104.8}
{"angle": "C6-C5-C10", "value_degrees": 112.1}
{"angle": "C5-C6-F7", "value_degrees": 112.3}
{"angle": "C5-C6-F8", "value_degrees": 111.5}
{"angle": "C5-C6-F9", "value_degrees": 111.7}
{"angle": "F7-C6-F8", "value_degrees": 106.8}
{"angle": "F7-C6-F9", "value_degrees": 107.0}
{"angle": "F8-C6-F9", "value_degrees": 107.2}

**CCOC[C@H](C)c1ccncn1**

{"bond": "C1-C2", "length_angstrom": 1.508}
{"bond": "C2-O3", "length_angstrom": 1.413}
{"bond": "O3-C4", "length_angstrom": 1.409}
{"bond": "C4-C5", "length_angstrom": 1.518}
{"bond": "C5-C6", "length_angstrom": 1.526}
{"bond": "C5-C7", "length_angstrom": 1.505}
{"bond": "C7:C8", "length_angstrom": 1.390}
{"bond": "C8:C9", "length_angstrom": 1.385}
{"bond": "C9:N10", "length_angstrom": 1.335}
{"bond": "N10:C11", "length_angstrom": 1.332}
{"bond": "C11:N12", "length_angstrom": 1.331}
{"bond": "N12:C7", "length_angstrom": 1.338}
{"bond": "C1-H13", "length_angstrom": 1.088}
{"bond": "C1-H14", "length_angstrom": 1.088}
{"bond": "C1-H15", "length_angstrom": 1.089}
{"bond": "C2-H16", "length_angstrom": 1.096}
{"bond": "C2-H17", "length_angstrom": 1.097}
{"bond": "C4-H18", "length_angstrom": 1.096}
{"bond": "C4-H19", "length_angstrom": 1.097}
{"bond": "C5-H20", "length_angstrom": 1.092}
{"bond": "C6-H21", "length_angstrom": 1.089}
{"bond": "C6-H22", "length_angstrom": 1.088}
{"bond": "C6-H23", "length_angstrom": 1.089}
{"bond": "C8-H24", "length_angstrom": 1.080}
{"bond": "C9-H25", "length_angstrom": 1.082}
{"bond": "C11-H26", "length_angstrom": 1.082}

{"angle": "C1-C2-O3", "value_degrees": 108.4}
{"angle": "C2-O3-C4", "value_degrees": 112.0}
{"angle": "O3-C4-C5", "value_degrees": 108.5}
{"angle": "C4-C5-C6", "value_degrees": 110.2}
{"angle": "C4-C5-C7", "value_degrees": 109.7}
{"angle": "C6-C5-C7", "value_degrees": 111.0}
{"angle": "C5-C7-C8", "value_degrees": 122.3}
{"angle": "C5-C7-N12", "value_degrees": 116.8}
{"angle": "C8-C7-N12", "value_degrees": 120.8}
{"angle": "C7-C8-C9", "value_degrees": 117.4}
{"angle": "C8-C9-N10", "value_degrees": 122.5}
{"angle": "C9-N10-C11", "value_degrees": 115.2}
{"angle": "N10-C11-N12", "value_degrees": 127.4}
{"angle": "C11-N12-C7", "value_degrees": 116.6}